## Computed conformers (isolated molecules, atoms numbered as in the SMILES, hydrogens last, machine-learned potential, ±0.4 kJ/mol)

### C#C/N=C/C=C\OC(C)=O

conformer: shape | ΔE (kJ/mol)
1: N3-C4-C5-C6 180°; C5-C6-O7-C8 180°; C6-O7-C8-C9 180° | 0.0
2: N3-C4-C5-C6 0°; C5-C6-O7-C8 -180°; C6-O7-C8-C9 180° | 15.0
3: N3-C4-C5-C6 1°; C5-C6-O7-C8 64°; C6-O7-C8-C9 -167° | 23.3
4: N3-C4-C5-C6 -179°; C5-C6-O7-C8 174°; C6-O7-C8-C9 -2° | 28.1

### C#C/N=C\C=C/OC(C)=O

1: N3-C4-C5-C6 -180°; C5-C6-O7-C8 -179°; C6-O7-C8-C9 -179° | 0.0
2: N3-C4-C5-C6 -47°; C5-C6-O7-C8 158°; C6-O7-C8-C9 179° | 18.0